## Reaction energies, calculated (isolated molecules, 298.15 K, from a machine-learned potential, ±4 kJ/mol)

reaction: ΔH (kJ/mol)
- CS(=O)CSC(=O)Cc1cccc([N+](=O)[O-])c1 + O (water) ⇌ CS(=O)CSC(=O)Cc1ccccc1 + O[N+](=O)[O-] (nitric acid): 127.2
- CS(=O)CS(=O)C(=O)Cc1ccccc1 + O (water) ⇌ CS(=O)CSC(=O)Cc1ccccc1 + OO (hydrogen peroxide): 183.8
- CS(=O)CSC(=O)Cc1cccc(Cl)c1 + Cl (hydrogen chloride) ⇌ CS(=O)CSC(=O)Cc1ccccc1 + ClCl (chlorine): 128.5
- CS(=O)CSC(=O)Cc1ccc([N+](=O)[O-])cc1 + O (water) ⇌ CS(=O)CSC(=O)Cc1ccccc1 + O[N+](=O)[O-] (nitric acid): 129.0
- CS(=O)C(Cl)SC(=O)Cc1ccccc1 + Cl (hydrogen chloride) ⇌ CS(=O)CSC(=O)Cc1ccccc1 + ClCl (chlorine): 100.6
- CCc1ccccc1 (ethylbenzene) + CS(=O)CSC=O ⇌ CS(=O)CSC(=O)Cc1ccccc1 + C (methane): -39.7
- CS(=O)CSC(=O)C(Cl)c1ccccc1 + Cl (hydrogen chloride) ⇌ CS(=O)CSC(=O)Cc1ccccc1 + ClCl (chlorine): 108.8
- CS(=O)CSC(=O)Cc1ccc(Cl)cc1 + Cl (hydrogen chloride) ⇌ CS(=O)CSC(=O)Cc1ccccc1 + ClCl (chlorine): 128.1